Reaction enthalpies from bond strengths, calculated (isolated molecules, 298.15 K, bond dissociation enthalpies in kJ/mol, from a machine-learned potential, ±3 kJ/mol)

CC(C)(C)CC=Cc1cccc(C2CC2)c1 + O → CO + CC(C)CC=Cc1cccc(C2CC2)c1
Broken: C-C in CC(C)(C)CC=Cc1cccc(C2CC2)c1 370.4, O-H in O 496.4
Formed: C-O in CO 384.1, C-H in CC(C)CC=Cc1cccc(C2CC2)c1 410.6
ΔH = 866.8 - 794.7 = 72.1 kJ/mol

CC(C)(C)CC=Cc1cccc(S(C)(=O)=O)c1 + N → CS(N)(=O)=O + CC(C)(C)CC=Cc1ccccc1
Broken: S-C in CC(C)(C)CC=Cc1cccc(S(C)(=O)=O)c1 348.5, N-H in N 448.6
Formed: S-N in CS(N)(=O)=O 328.2, C-H in CC(C)(C)CC=Cc1ccccc1 470.4
ΔH = 797.1 - 798.6 = -1.5 kJ/mol

CC(C)(C)c1cccc(C=CCC(F)(F)F)c1 + N → CC(C)(C)N + FC(F)(F)CC=Cc1ccccc1
Broken: C-C in CC(C)(C)c1cccc(C=CCC(F)(F)F)c1 412.3, N-H in N 448.6
Formed: C-N in CC(C)(C)N 359.0, C-H in FC(F)(F)CC=Cc1ccccc1 471.5
ΔH = 860.9 - 830.5 = 30.4 kJ/mol